Enthalpies of isomers (computed, isolated molecules, 298.15 K):

C16H25N3O (±0.04 eV):

isomer: ΔH relative to the lowest isomer listed (eV)
C[C@H]1C[C@H](N)C[C@]2(Cc3cncnc3)CCCC[C@H]2O1: 0.000
CCOc1nc(/C=C/[C@@]23CCCC[C@H]2CCCC3)n[nH]1: 0.094
Nc1cc(CCC[C@H]2C[C@H]3CCCCOC[C@H]23)ncn1: 0.567
CCc1cc(CCN)nc([C@H](C)NC2CC2)c1C(C)=O: 0.906
OC[C@H]1[C@H](Cc2ccnnc2)CC[C@H]2CCNCC[C@H]21: 1.336

C12H12N2 (±0.03 eV):

Nc1cccnc1Cc1ccccc1: 0.000
CCc1cnc(-c2ccccc2)cn1: 0.214
NCc1ncccc1-c1ccccc1: 0.261

C12H23NO2S (±0.011 eV):

CC(C)(C)[C@H]1C[C@H]2C[C@H](S(C)(=O)=O)N[C@H]2C1: 0.000
CC(C)(C)[C@H]1C[C@H]2C[C@@H](S(C)(=O)=O)N[C@H]2C1: 0.031
CC(C)(C)[C@H]1C[C@H]2C[C@@H](S(C)(=O)=O)N[C@@H]2C1: 0.388
CC(C)(C)[C@H]1C[C@@H]2C[C@H](S(C)(=O)=O)N[C@H]2C1: 0.390

C11H16N2O3S2 (±0.012 eV):

C#C[C@H](CO)[C@@H](C(C)(C)c1cnsc1)S(N)(=O)=O: 0.000
C#C[C@H](CO)[C@H](C(C)(C)c1cnsc1)S(N)(=O)=O: 0.061

C12H12F2O2 (±0.03 eV):

Cc1ccc(C(=O)CCC(=O)C(F)F)cc1: 0.000
O=C(/C=C/C(F)F)OCCc1ccccc1: 0.253
C=C[C@H](OC(=O)Cc1ccccc1)C(F)F: 0.313
C=C[C@H](O/C=C\Oc1ccccc1)C(F)F: 2.082

C7H14BrN (±0.008 eV):

CC(C)/C=C/N(C)CBr: 0.000
CC(C)/C=C\N(C)CBr: 0.157

C4H9NOS (±0.014 eV):

C[C@H](S)CC(N)=O: 0.000
C[C@H](CS)C(N)=O: 0.024
N=C(S)CCCO: 1.055
COCC(=N)SC: 1.582
CC(=N)C[S@](C)=O: 1.654
C=C[C@H](N)[S@@](C)=O: 2.055

C10H9FN2O3 (±0.03 eV):

NC(=O)/C=N/OC(=O)Cc1ccc(F)cc1: 0.000
O=C1N[C@H](c2ccc([N+](=O)[O-])cc2)[C@H]1CF: 1.984
O=C1N[C@H](CF)[C@H]1c1ccc([N+](=O)[O-])cc1: 2.003
O=C(CCF)/N=C/c1ccc([N+](=O)[O-])cc1: 2.039